Conformers (calculated, gas phase, atoms numbered as in the SMILES, hydrogens last, ±0.4 kJ/mol)

O/C=C/[C@H]1C[C@H]1c1ccc(C(F)(F)F)cc1:

conformer	shape	ΔE (kJ/mol)
1	H17-O1-C2-C3 0°; C2-C3-C4-C5 148°; C5-C6-C7-C8 143°; C9-C10-C11-F12 26°	0.00
2	H17-O1-C2-C3 1°; C2-C3-C4-C5 30°; C5-C6-C7-C8 -23°; C9-C10-C11-F12 -36°	2.20
3	H17-O1-C2-C3 -179°; C2-C3-C4-C5 28°; C5-C6-C7-C8 -31°; C9-C10-C11-F12 23°	7.85
4	H17-O1-C2-C3 178°; C2-C3-C4-C5 26°; C5-C6-C7-C8 -37°; C9-C10-C11-F12 -36°	8.05
5	H17-O1-C2-C3 179°; C2-C3-C4-C5 28°; C5-C6-C7-C8 -38°; C9-C10-C11-F12 -162°	8.11

O/N=C/C#CN1CNC[C@H](NO)C1:

conformer	shape	ΔE (kJ/mol)
1	H14-O1-N2-C3 -180°; C9-C10-N11-O12 47°; C10-N11-O12-H23 126°	0.00
2	H14-O1-N2-C3 -180°; C9-C10-N11-O12 79°; C10-N11-O12-H23 -132°	1.75
3	H14-O1-N2-C3 -179°; C9-C10-N11-O12 72°; C10-N11-O12-H23 -127°	2.24
4	H14-O1-N2-C3 -180°; C9-C10-N11-O12 -177°; C10-N11-O12-H23 -124°	2.54
5	H14-O1-N2-C3 180°; C9-C10-N11-O12 175°; C10-N11-O12-H23 124°	2.95

O/N=C\C#CN1CNC[C@H](NO)C1:

conformer	shape	ΔE (kJ/mol)
1	H14-O1-N2-C3 -180°; C9-C10-N11-O12 47°; C10-N11-O12-H23 126°	0.00
2	H14-O1-N2-C3 -179°; C9-C10-N11-O12 -73°; C10-N11-O12-H23 127°	1.90
3	H14-O1-N2-C3 -180°; C9-C10-N11-O12 58°; C10-N11-O12-H23 123°	3.82
4	H14-O1-N2-C3 -180°; C9-C10-N11-O12 58°; C10-N11-O12-H23 124°	3.84